Relaxed molecules, computed positions (Å). Atoms in the order of the SMILES, hydrogens last

## COC(=O)c1cccc(/C=C\N(C)C)c1

Positions:
C1 -3.840 3.960 1.569
O2 -3.060 2.761 1.629
C3 -2.025 2.737 0.773
O4 -1.778 3.641 0.014
C5 -1.230 1.485 0.877
C6 -1.559 0.471 1.775
C7 -0.765 -0.669 1.827
C8 0.331 -0.807 0.986
C9 0.664 0.200 0.070
C10 1.842 0.122 -0.798
C11 2.500 -0.962 -1.252
N12 2.154 -2.309 -1.107
C13 3.160 -3.216 -1.633
C14 0.821 -2.675 -1.570
C15 -0.126 1.351 0.042
H16 -4.260 4.090 0.576
H17 -4.625 3.833 2.306
H18 -3.223 4.821 1.808
H19 -2.416 0.581 2.422
H20 -1.001 -1.455 2.531
H21 0.947 -1.694 1.040
H22 2.261 1.074 -1.097
H23 3.424 -0.788 -1.795
H24 4.132 -2.972 -1.210
H25 2.909 -4.234 -1.346
H26 3.227 -3.171 -2.727
H27 0.604 -3.695 -1.257
H28 0.754 -2.622 -2.664
H29 0.070 -2.018 -1.146
H30 0.109 2.159 -0.638

C10=C11 Z: C9 and N12 on the same side

## COCc1ccnc(-c2ccc(Cl)cc2)n1

Positions:
C1 -3.612 -0.439 -3.551
O2 -2.563 0.306 -2.974
C3 -2.013 -0.363 -1.869
C4 -0.886 0.438 -1.291
C5 -0.472 1.649 -1.827
C6 0.593 2.267 -1.190
N7 1.198 1.748 -0.123
C8 0.721 0.577 0.318
C9 1.378 -0.019 1.503
C10 0.896 -1.206 2.057
C11 1.509 -1.767 3.169
C12 2.612 -1.133 3.726
Cl13 3.378 -1.824 5.116
C14 3.109 0.048 3.190
C15 2.487 0.601 2.080
N16 -0.297 -0.099 -0.223
H17 -3.988 0.133 -4.394
H18 -3.256 -1.411 -3.903
H19 -4.421 -0.598 -2.833
H20 -1.627 -1.348 -2.159
H21 -2.767 -0.525 -1.090
H22 -0.957 2.072 -2.691
H23 0.979 3.214 -1.544
H24 0.038 -1.683 1.610
H25 1.139 -2.683 3.605
H26 3.968 0.523 3.639
H27 2.856 1.520 1.649

## OC/C=C\CCl

Positions:
O1 -1.491 -0.710 0.699
C2 -1.464 0.595 0.160
C3 -0.159 1.036 -0.430
C4 1.038 0.445 -0.378
C5 1.381 -0.811 0.352
Cl6 1.099 -2.260 -0.691
H7 -1.260 -1.331 0.002
H8 -2.238 0.714 -0.606
H9 -1.736 1.263 0.979
H10 -0.229 1.959 -0.998
H11 1.850 0.903 -0.929
H12 0.775 -0.963 1.234
H13 2.435 -0.840 0.605

C3=C4 Z: C2 and C5 on the same side